# Computed reaction thermochemistry (gas phase, 298.15 K, ±3 kJ/mol)

{"reaction": "Cc1ccc(COCC(F)(F)F)cc1 + chlorine (ClCl) -> Cc1ccc(C(Cl)OCC(F)(F)F)cc1 + hydrogen chloride (Cl)", "delta_h_kj_per_mol": -134.2}
{"reaction": "Cc1ccc(COCC(F)(F)F)cc1 + nitric acid (O[N+](=O)[O-]) -> Cc1ccc(COCC(F)(F)F)cc1[N+](=O)[O-] + water (O)", "delta_h_kj_per_mol": -118.5}
{"reaction": "CC(C)COC(=O)C(O)N(C)C + chlorine (ClCl) -> CC(C)COC(=O)C(O)(Cl)N(C)C + hydrogen chloride (Cl)", "delta_h_kj_per_mol": -131.2}
{"reaction": "CC(C)COC(=O)C(O)N(C)C + chlorine (ClCl) -> CC(C)C(Cl)OC(=O)C(O)N(C)C + hydrogen chloride (Cl)", "delta_h_kj_per_mol": -127.5}